Computed bond lengths and angles (gas phase, atoms numbered as in the SMILES, hydrogens last):

CN[C@@]1(OC)[C@@H]([Si](C)(C)C)CO[C@]1(S)NN:

| bond | length (Å) |
| --- | --- |
| C1-N2 | 1.463 |
| N2-C3 | 1.442 |
| C3-O4 | 1.418 |
| O4-C5 | 1.415 |
| C3-C6 | 1.552 |
| C6-Si7 | 1.890 |
| Si7-C8 | 1.873 |
| Si7-C9 | 1.872 |
| Si7-C10 | 1.865 |
| C6-C11 | 1.535 |
| C11-O12 | 1.422 |
| O12-C13 | 1.414 |
| C13-S14 | 1.841 |
| C13-N15 | 1.427 |
| N15-N16 | 1.428 |
| C13-C3 | 1.574 |

| angle | value (degrees) |
| --- | --- |
| C1-N2-C3 | 115.7 |
| N2-C3-O4 | 108.7 |
| N2-C3-C6 | 113.1 |
| N2-C3-C13 | 117.0 |
| O4-C3-C6 | 111.1 |
| O4-C3-C13 | 104.0 |
| C6-C3-C13 | 102.4 |
| C3-O4-C5 | 115.2 |
| C3-C6-Si7 | 121.3 |
| C3-C6-C11 | 104.2 |
| Si7-C6-C11 | 113.8 |
| C6-Si7-C8 | 113.1 |
| C6-Si7-C9 | 105.1 |
| C6-Si7-C10 | 110.2 |

CN[C@@]1(OC)[C@H]([Si](C)(C)C)CO[C@]1(S)NN:

| bond | length (Å) |
| --- | --- |
| C1-N2 | 1.459 |
| N2-C3 | 1.433 |
| C3-O4 | 1.419 |
| O4-C5 | 1.418 |
| C3-C6 | 1.537 |
| C6-Si7 | 1.893 |
| Si7-C8 | 1.871 |
| Si7-C9 | 1.872 |
| Si7-C10 | 1.867 |
| C6-C11 | 1.522 |
| C11-O12 | 1.437 |
| O12-C13 | 1.419 |
| C13-S14 | 1.841 |
| C13-N15 | 1.428 |
| N15-N16 | 1.426 |
| C13-C3 | 1.575 |

| angle | value (degrees) |
| --- | --- |
| C1-N2-C3 | 117.0 |
| N2-C3-O4 | 110.4 |
| N2-C3-C6 | 112.3 |
| N2-C3-C13 | 118.1 |
| O4-C3-C6 | 112.5 |
| O4-C3-C13 | 103.1 |
| C6-C3-C13 | 99.8 |
| C3-O4-C5 | 116.6 |
| C3-C6-Si7 | 126.2 |
| C3-C6-C11 | 100.8 |
| Si7-C6-C11 | 113.6 |
| C6-Si7-C8 | 112.7 |
| C6-Si7-C9 | 104.6 |
| C6-Si7-C10 | 111.7 |

CN[C@@]1(OC)[C@@H]2CCC[C@@H](C=O)CC[C@H]2C[C@]1(C#N)NN:

| bond | length (Å) |
| --- | --- |
| C1-N2 | 1.465 |
| N2-C3 | 1.438 |
| C3-O4 | 1.425 |
| O4-C5 | 1.415 |
| C3-C6 | 1.559 |
| C6-C7 | 1.529 |
| C7-C8 | 1.534 |
| C8-C9 | 1.538 |
| C9-C10 | 1.545 |
| C10-C11 | 1.513 |
| C11=O12 | 1.206 |
| C10-C13 | 1.523 |
| C13-C14 | 1.524 |
| C14-C15 | 1.524 |
| C15-C16 | 1.534 |
| C16-C17 | 1.523 |
| C17-C18 | 1.478 |
| C18#N19 | 1.157 |
| C17-N20 | 1.462 |
| N20-N21 | 1.428 |
| C17-C3 | 1.551 |
| C15-C6 | 1.552 |

| angle | value (degrees) |
| --- | --- |
| C1-N2-C3 | 119.6 |
| N2-C3-O4 | 114.2 |
| N2-C3-C6 | 106.8 |
| N2-C3-C17 | 110.7 |
| O4-C3-C6 | 115.1 |
| O4-C3-C17 | 106.4 |
| C6-C3-C17 | 103.0 |
| C3-O4-C5 | 114.7 |
| C3-C6-C7 | 115.4 |
| C3-C6-C15 | 104.8 |
| C7-C6-C15 | 112.1 |
| C6-C7-C8 | 115.1 |
| C7-C8-C9 | 116.1 |
| C8-C9-C10 | 115.9 |

CN[C@@]1(OC)CCC[C@@H]2NCCC[C@@H]21:

| bond | length (Å) |
| --- | --- |
| C1-N2 | 1.455 |
| N2-C3 | 1.443 |
| C3-O4 | 1.443 |
| O4-C5 | 1.408 |
| C3-C6 | 1.526 |
| C6-C7 | 1.530 |
| C7-C8 | 1.542 |
| C8-C9 | 1.530 |
| C9-N10 | 1.461 |
| N10-C11 | 1.457 |
| C11-C12 | 1.516 |
| C12-C13 | 1.523 |
| C13-C14 | 1.533 |
| C14-C3 | 1.559 |
| C14-C9 | 1.539 |

| angle | value (degrees) |
| --- | --- |
| C1-N2-C3 | 116.3 |
| N2-C3-O4 | 113.3 |
| N2-C3-C6 | 107.7 |
| N2-C3-C14 | 110.0 |
| O4-C3-C6 | 109.4 |
| O4-C3-C14 | 105.6 |
| C6-C3-C14 | 110.8 |
| C3-O4-C5 | 115.9 |
| C3-C6-C7 | 112.0 |
| C6-C7-C8 | 111.8 |
| C7-C8-C9 | 109.7 |
| C8-C9-N10 | 116.5 |
| C8-C9-C14 | 109.8 |
| N10-C9-C14 | 110.1 |